Conformers (calculated, isolated molecules, atoms numbered as in the SMILES, hydrogens last, ±0.004 eV)

CC(=O)N[C@@H](O)[C@@H](O)Cc1ccco1:

{"conformer": "1", "shape": "C1-C2-N4-C5 174°; C2-N4-C5-O6 58°; N4-C5-O6-H20 -57°; N4-C5-C7-O8 49°; C5-C7-O8-H22 83°; hydrogen bond O6-H···O3 2.01 Å", "delta_e_ev": 0.000}
{"conformer": "2", "shape": "C1-C2-N4-C5 166°; C2-N4-C5-O6 -69°; N4-C5-O6-H20 100°; N4-C5-C7-O8 -85°; C5-C7-O8-H22 61°; hydrogen bond O6-H···O8 2.05 Å; hydrogen bond O8-H···O3 1.77 Å", "delta_e_ev": 0.001}
{"conformer": "3", "shape": "C1-C2-N4-C5 173°; C2-N4-C5-O6 58°; N4-C5-O6-H20 -57°; N4-C5-C7-O8 49°; C5-C7-O8-H22 167°; hydrogen bond O6-H···O3 2.00 Å", "delta_e_ev": 0.010}
{"conformer": "4", "shape": "C1-C2-N4-C5 170°; C2-N4-C5-O6 -70°; N4-C5-O6-H20 99°; N4-C5-C7-O8 -84°; C5-C7-O8-H22 59°; hydrogen bond O6-H···O8 2.06 Å; hydrogen bond O8-H···O3 1.75 Å", "delta_e_ev": 0.013}
{"conformer": "5", "shape": "C1-C2-N4-C5 -174°; C2-N4-C5-O6 60°; N4-C5-O6-H20 -62°; N4-C5-C7-O8 -56°; C5-C7-O8-H22 -59°; hydrogen bond O6-H···O3 2.19 Å", "delta_e_ev": 0.041}

CC(=O)N[C@@H](O)[C@H](O)Cc1ccco1:

{"conformer": "1", "shape": "C1-C2-N4-C5 169°; C2-N4-C5-O6 -75°; N4-C5-O6-H20 100°; N4-C5-C7-O8 -89°; C5-C7-O8-H22 68°; hydrogen bond O6-H···O8 2.00 Å; hydrogen bond O8-H···O3 1.78 Å", "delta_e_ev": 0.000}
{"conformer": "2", "shape": "C1-C2-N4-C5 171°; C2-N4-C5-O6 58°; N4-C5-O6-H20 -58°; N4-C5-C7-O8 53°; C5-C7-O8-H22 -171°; hydrogen bond O6-H···O3 2.00 Å", "delta_e_ev": 0.009}
{"conformer": "3", "shape": "C1-C2-N4-C5 -175°; C2-N4-C5-O6 -48°; N4-C5-O6-H20 46°; N4-C5-C7-O8 -169°; C5-C7-O8-H22 39°; hydrogen bond O6-H···O3 1.87 Å; hydrogen bond O8-H···O6 2.12 Å", "delta_e_ev": 0.018}
{"conformer": "4", "shape": "C1-C2-N4-C5 -173°; C2-N4-C5-O6 -50°; N4-C5-O6-H20 47°; N4-C5-C7-O8 -173°; C5-C7-O8-H22 41°; hydrogen bond O6-H···O3 1.90 Å; hydrogen bond O8-H···O6 2.14 Å", "delta_e_ev": 0.022}
{"conformer": "5", "shape": "C1-C2-N4-C5 167°; C2-N4-C5-O6 -75°; N4-C5-O6-H20 100°; N4-C5-C7-O8 -90°; C5-C7-O8-H22 69°; hydrogen bond O6-H···O8 1.99 Å; hydrogen bond O8-H···O3 1.79 Å", "delta_e_ev": 0.057}

CC(C)C/C=C/CC=[N+]=[N-]:

{"conformer": "1", "shape": "C1-C2-C4-C5 172°; C2-C4-C5-C6 118°; C5-C6-C7-C8 117°; C6-C7-C8-N9 116°", "delta_e_ev": 0.000}
{"conformer": "2", "shape": "C1-C2-C4-C5 63°; C2-C4-C5-C6 -120°; C5-C6-C7-C8 117°; C6-C7-C8-N9 118°", "delta_e_ev": 0.002}
{"conformer": "3", "shape": "C1-C2-C4-C5 -65°; C2-C4-C5-C6 120°; C5-C6-C7-C8 -3°; C6-C7-C8-N9 87°", "delta_e_ev": 0.007}
{"conformer": "4", "shape": "C1-C2-C4-C5 59°; C2-C4-C5-C6 113°; C5-C6-C7-C8 112°; C6-C7-C8-N9 -53°", "delta_e_ev": 0.007}
{"conformer": "5", "shape": "C1-C2-C4-C5 65°; C2-C4-C5-C6 -120°; C5-C6-C7-C8 -7°; C6-C7-C8-N9 95°", "delta_e_ev": 0.011}

CC(C)C/C=C\CC=[N+]=[N-]:

{"conformer": "1", "shape": "C1-C2-C4-C5 -172°; C2-C4-C5-C6 -118°; C5-C6-C7-C8 120°; C6-C7-C8-N9 -30°", "delta_e_ev": 0.000}
{"conformer": "2", "shape": "C1-C2-C4-C5 -67°; C2-C4-C5-C6 113°; C5-C6-C7-C8 100°; C6-C7-C8-N9 -43°", "delta_e_ev": 0.002}
{"conformer": "3", "shape": "C1-C2-C4-C5 65°; C2-C4-C5-C6 -111°; C5-C6-C7-C8 112°; C6-C7-C8-N9 115°", "delta_e_ev": 0.007}
{"conformer": "4", "shape": "C1-C2-C4-C5 172°; C2-C4-C5-C6 111°; C5-C6-C7-C8 116°; C6-C7-C8-N9 121°", "delta_e_ev": 0.017}
{"conformer": "5", "shape": "C1-C2-C4-C5 58°; C2-C4-C5-C6 108°; C5-C6-C7-C8 101°; C6-C7-C8-N9 -43°", "delta_e_ev": 0.031}

CS(=O)(=O)/C=N/OC(=O)COC(F)(F)F:

{"conformer": "1", "shape": "C1-S2-C5-N6 -1°; C5-N6-O7-C8 180°; N6-O7-C8-O9 0°; O7-C8-C10-O11 179°; C8-C10-O11-C12 -95°", "delta_e_ev": 0.000}
{"conformer": "2", "shape": "C1-S2-C5-N6 2°; C5-N6-O7-C8 -179°; N6-O7-C8-O9 3°; O7-C8-C10-O11 19°; C8-C10-O11-C12 88°", "delta_e_ev": 0.001}
{"conformer": "3", "shape": "C1-S2-C5-N6 0°; C5-N6-O7-C8 -180°; N6-O7-C8-O9 0°; O7-C8-C10-O11 -180°; C8-C10-O11-C12 180°", "delta_e_ev": 0.010}

CCc1ccc(S(C)(=O)=O)nc1:

{"conformer": "1", "shape": "C1-C2-C3-C4 84°; C5-C6-S7-C8 132°", "delta_e_ev": 0.000}
{"conformer": "2", "shape": "C1-C2-C3-C4 -81°; C5-C6-S7-C8 135°", "delta_e_ev": 0.001}
{"conformer": "3", "shape": "C1-C2-C3-C4 153°; C5-C6-S7-C8 134°", "delta_e_ev": 0.045}